**Bonds broken and formed (calculated, gas phase, 298.15 K, bond dissociation enthalpies in kJ/mol, ±2 kJ/mol)**

O=CCC=NCCO + Cl -> O=CCl + CC=NCCO: ΔH 1.6 kJ/mol
  broken: C-C in O=CCC=NCCO 298.3, Cl-H in Cl 431.1
  formed: C-Cl in O=CCl 347.1, C-H in CC=NCCO 380.7